**Calculated reaction enthalpies from bond strengths (isolated molecules, 298.15 K, bond dissociation enthalpies in kcal/mol, ±0.5 kcal/mol)**

CN(C)c1cc(N(C)C)on1 + hydrogen chloride, Cl → CN(C)c1cc(Cl)on1 + dimethylamine, CNC; broken C-N in CN(C)c1cc(N(C)C)on1 104.9, Cl-H in hydrogen chloride, Cl 103.0; formed C-Cl in CN(C)c1cc(Cl)on1 99.2, N-H in dimethylamine, CNC 93.8; ΔH 207.9 - 193.0 = 14.9 kcal/mol